Reaction enthalpies from bond strengths, computed (gas phase, 298.15 K, bond dissociation enthalpies in kJ/mol, machine-learned potential, ±1.9 kJ/mol):

NC(=S)NC1CCC1 + [H][H] → C1CCC1 + NC(N)=S: ΔH -39.0 kJ/mol
  broken: C-N in NC(=S)NC1CCC1 346.1, H-H in [H][H] 435.4
  formed: C-H in C1CCC1 417.6, N-H in NC(N)=S 402.9